Relaxed molecules, calculated positions (Å). Atoms in the order of the SMILES, hydrogens last

C[S@](=O)CSC(=O)CC1CCC1

C1: at (-3.061, -2.009, 0.785)
S2: at (-3.374, -2.754, -0.817)
O3: at (-3.470, -4.215, -0.595)
C4: at (-1.715, -2.493, -1.515)
S5: at (-1.386, -0.785, -1.949)
C6: at (-0.302, -0.325, -0.598)
O7: at (-0.026, -1.074, 0.303)
C8: at (0.218, 1.085, -0.733)
C9: at (1.091, 1.503, 0.427)
C10: at (2.484, 0.857, 0.590)
C11: at (3.018, 2.237, 1.034)
C12: at (1.793, 2.876, 0.343)
H13: at (-2.835, -0.952, 0.660)
H14: at (-3.977, -2.129, 1.356)
H15: at (-2.237, -2.534, 1.261)
H16: at (-0.968, -2.840, -0.801)
H17: at (-1.692, -3.097, -2.419)
H18: at (0.777, 1.140, -1.672)
H19: at (-0.641, 1.752, -0.850)
H20: at (0.539, 1.419, 1.363)
H21: at (2.573, 0.017, 1.272)
H22: at (2.892, 0.573, -0.382)
H23: at (2.964, 2.349, 2.115)
H24: at (4.006, 2.536, 0.693)
H25: at (1.312, 3.728, 0.819)
H26: at (2.019, 3.130, -0.694)

Bonds of each atom but hydrogen, with their lengths:
C1: S2 1.794, H13 1.088, H14 1.086, H15 1.087
S2: C1 1.794, O3 1.481, C4 1.819
O3: S2 1.481
C4: S2 1.819, S5 1.793, H16 1.090, H17 1.087
S5: C4 1.793, C6 1.792
C6: S5 1.792, O7 1.204, C8 1.509
O7: C6 1.204
C8: C6 1.509, C9 1.511, H18 1.094, H19 1.094
C9: C8 1.511, C10 1.544, C12 1.544, H20 1.090
C10: C9 1.544, C11 1.545, H21 1.086, H22 1.092
C11: C10 1.545, C12 1.545, H23 1.088, H24 1.087
C12: C9 1.544, C11 1.545, H25 1.088, H26 1.091

Double bonds: S2=O3, C6=O7

C=C/C=N\C(N)=O

C1: at (0.707, 2.276, -1.040)
C2: at (0.148, 1.200, -0.476)
C3: at (0.624, -0.135, -0.824)
N4: at (0.227, -1.258, -0.362)
C5: at (-0.861, -1.274, 0.547)
N6: at (-0.537, -1.921, 1.699)
O7: at (-1.953, -0.803, 0.317)
H8: at (1.506, 2.172, -1.764)
H9: at (0.380, 3.276, -0.800)
H10: at (-0.662, 1.290, 0.233)
H11: at (1.431, -0.172, -1.554)
H12: at (-1.293, -2.154, 2.315)
H13: at (0.284, -2.498, 1.708)

Bonds of each atom but hydrogen, with their lengths:
C1: C2 1.337, H8 1.083, H9 1.079
C2: C1 1.337, C3 1.459, H10 1.080
C3: C2 1.459, N4 1.278, H11 1.089
N4: C3 1.278, C5 1.418
C5: N4 1.418, N6 1.360, O7 1.211
N6: C5 1.360, H12 1.003, H13 1.004
O7: C5 1.211

Double bonds: C1=C2, C3=N4, C5=O7

C3=N4 Z: C2 and C5 on the same side